# Bond lengths and angles (calculated, gas phase, atoms numbered as in the SMILES, hydrogens last)

## CP(C)C(=C=O)C[Si](C)(C)C

{"bond": "C1-P2", "length_angstrom": 1.837}
{"bond": "P2-C3", "length_angstrom": 1.837}
{"bond": "P2-C4", "length_angstrom": 1.817}
{"bond": "C4=C5", "length_angstrom": 1.318}
{"bond": "C5=O6", "length_angstrom": 1.164}
{"bond": "C4-C7", "length_angstrom": 1.521}
{"bond": "C7-Si8", "length_angstrom": 1.885}
{"bond": "Si8-C9", "length_angstrom": 1.869}
{"bond": "Si8-C10", "length_angstrom": 1.868}
{"bond": "Si8-C11", "length_angstrom": 1.867}
{"bond": "C1-H12", "length_angstrom": 1.091}
{"bond": "C1-H13", "length_angstrom": 1.088}
{"bond": "C1-H14", "length_angstrom": 1.090}
{"bond": "C3-H15", "length_angstrom": 1.089}
{"bond": "C3-H16", "length_angstrom": 1.090}
{"bond": "C3-H17", "length_angstrom": 1.091}
{"bond": "C7-H18", "length_angstrom": 1.094}
{"bond": "C7-H19", "length_angstrom": 1.093}
{"bond": "C9-H20", "length_angstrom": 1.091}
{"bond": "C9-H21", "length_angstrom": 1.091}
{"bond": "C9-H22", "length_angstrom": 1.091}
{"bond": "C10-H23", "length_angstrom": 1.091}
{"bond": "C10-H24", "length_angstrom": 1.090}
{"bond": "C10-H25", "length_angstrom": 1.092}
{"bond": "C11-H26", "length_angstrom": 1.091}
{"bond": "C11-H27", "length_angstrom": 1.091}
{"bond": "C11-H28", "length_angstrom": 1.091}

{"angle": "C1-P2-C3", "value_degrees": 98.5}
{"angle": "C1-P2-C4", "value_degrees": 100.8}
{"angle": "C3-P2-C4", "value_degrees": 100.4}
{"angle": "P2-C4-C5", "value_degrees": 111.3}
{"angle": "P2-C4-C7", "value_degrees": 126.1}
{"angle": "C5-C4-C7", "value_degrees": 122.5}
{"angle": "C4-C5-O6", "value_degrees": 178.7}
{"angle": "C4-C7-Si8", "value_degrees": 114.6}
{"angle": "C7-Si8-C9", "value_degrees": 108.1}
{"angle": "C7-Si8-C10", "value_degrees": 109.8}
{"angle": "C7-Si8-C11", "value_degrees": 109.2}
{"angle": "C9-Si8-C10", "value_degrees": 109.7}
{"angle": "C9-Si8-C11", "value_degrees": 110.2}
{"angle": "C10-Si8-C11", "value_degrees": 109.8}

## CP(C)CC(=C=O)C(N)=O

{"bond": "C1-P2", "length_angstrom": 1.831}
{"bond": "P2-C3", "length_angstrom": 1.833}
{"bond": "P2-C4", "length_angstrom": 1.854}
{"bond": "C4-C5", "length_angstrom": 1.510}
{"bond": "C5=C6", "length_angstrom": 1.328}
{"bond": "C6=O7", "length_angstrom": 1.154}
{"bond": "C5-C8", "length_angstrom": 1.477}
{"bond": "C8-N9", "length_angstrom": 1.368}
{"bond": "C8=O10", "length_angstrom": 1.220}
{"bond": "C1-H11", "length_angstrom": 1.089}
{"bond": "C1-H12", "length_angstrom": 1.092}
{"bond": "C1-H13", "length_angstrom": 1.089}
{"bond": "C3-H14", "length_angstrom": 1.091}
{"bond": "C3-H15", "length_angstrom": 1.089}
{"bond": "C3-H16", "length_angstrom": 1.089}
{"bond": "C4-H17", "length_angstrom": 1.093}
{"bond": "C4-H18", "length_angstrom": 1.093}
{"bond": "N9-H19", "length_angstrom": 1.008}
{"bond": "N9-H20", "length_angstrom": 1.006}

{"angle": "C1-P2-C3", "value_degrees": 100.3}
{"angle": "C1-P2-C4", "value_degrees": 99.1}
{"angle": "C3-P2-C4", "value_degrees": 98.3}
{"angle": "P2-C4-C5", "value_degrees": 113.2}
{"angle": "C4-C5-C6", "value_degrees": 119.9}
{"angle": "C4-C5-C8", "value_degrees": 126.3}
{"angle": "C6-C5-C8", "value_degrees": 113.7}
{"angle": "C5-C6-O7", "value_degrees": 178.3}
{"angle": "C5-C8-N9", "value_degrees": 115.2}
{"angle": "C5-C8-O10", "value_degrees": 122.0}
{"angle": "N9-C8-O10", "value_degrees": 122.8}